Geometry and vibrations (calculated, isolated molecules, Å, at the energy minimum)

**CS(=O)(=O)c1cc2cccnc2s1, C8H7NO2S2**

Frequencies (harmonic, cm-1): 39, 71, 118, 184, 193, 212, 257, 293, 327, 352, 421, 436, 472, 495, 527, 547, 577, 608, 695, 730, 761, 780, 803, 871, 879, 964, 968, 979, 996, 1031, 1060, 1123, 1145, 1184, 1209, 1269, 1307, 1347, 1354, 1388, 1410, 1459, 1462, 1491, 1535, 1600, 1629, 3060, 3166, 3178, 3182, 3194, 3215, 3226
Zero-point energy: 88.3 kcal/mol
Entropy at 298.15 K (vibrations below 60 cm^-1 counted as 60): 439.9 J/(mol K)
Rotational constants (GHz): 1.777, 0.383, 0.339

20
CS(=O)(=O)c1cc2cccnc2s1
C -2.05 -2.43 -1.69
C -0.11 -0.62 -1.07
C 0.13 -1.51 -2.13
C -1.34 -0.72 -0.41
S 0.78 2.38 1.41
H 0.47 1.14 3.40
O 1.93 2.82 0.69
H 1.06 -1.49 -2.68
C 1.33 1.59 2.90
C 0.71 0.42 -0.53
N -2.31 -1.60 -0.69
H -2.83 -3.14 -1.92
H -0.73 -3.14 -3.23
H 1.69 0.70 -0.87
C 0.08 1.06 0.49
H 2.08 0.85 2.65
C -0.86 -2.43 -2.43
S -1.51 0.46 0.85
H 1.76 2.38 3.51
O -0.28 3.28 1.76

**CS(=O)(=O)c1cc2nn[nH]c2cn1, C6H6N4O2S**

Frequencies (harmonic, cm-1): 44, 83, 148, 197, 214, 244, 257, 307, 344, 391, 430, 459, 500, 509, 530, 590, 663, 708, 728, 787, 794, 822, 914, 932, 937, 974, 982, 1007, 1042, 1092, 1184, 1226, 1272, 1284, 1326, 1348, 1358, 1382, 1397, 1456, 1466, 1481, 1489, 1623, 1646, 3064, 3170, 3185, 3187, 3231, 3673
Zero-point energy: 83.0 kcal/mol
Entropy at 298.15 K (vibrations below 60 cm^-1 counted as 60): 426.1 J/(mol K)
Rotational constants (GHz): 2.037, 0.429, 0.383

19
CS(=O)(=O)c1cc2nn[nH]c2cn1
C 0.34 0.45 -1.18
H 0.57 -2.68 1.61
H 0.84 0.21 -2.11
C -0.59 1.49 -1.05
O 2.83 -1.21 0.86
N -1.07 2.41 -1.95
O 2.09 -1.82 -1.43
C -0.89 0.91 1.30
S 1.79 -1.56 -0.05
N -2.01 2.78 -0.05
N -1.91 3.17 -1.34
C 0.91 -2.94 0.61
H -2.63 3.27 0.57
H 0.08 -3.18 -0.05
H 1.63 -3.75 0.65
C 0.57 -0.26 -0.03
N -0.02 -0.06 1.17
H -1.35 1.06 2.27
C -1.19 1.72 0.19

**CS(=O)(=O)c1cc2nnccc2nn1, C7H6N4O2S**

Frequencies (harmonic, cm-1): 40, 70, 136, 174, 180, 204, 244, 297, 306, 352, 410, 447, 467, 496, 517, 532, 553, 634, 673, 711, 781, 801, 819, 867, 913, 952, 975, 981, 992, 1003, 1024, 1052, 1089, 1186, 1200, 1273, 1282, 1302, 1339, 1352, 1388, 1419, 1455, 1465, 1489, 1585, 1600, 1631, 3064, 3170, 3186, 3211, 3219, 3226
Zero-point energy: 85.4 kcal/mol
Entropy at 298.15 K (vibrations below 60 cm^-1 counted as 60): 441.7 J/(mol K)
Rotational constants (GHz): 1.789, 0.367, 0.326

20
CS(=O)(=O)c1cc2nnccc2nn1
O 1.73 3.05 0.20
C -0.02 -1.58 0.71
C -1.10 -0.69 0.82
C -0.22 -2.88 1.19
S 0.75 2.53 -0.70
N -2.47 -2.25 1.80
C 1.51 2.26 -2.26
C 0.33 0.88 -0.16
C -1.45 -3.16 1.72
O -0.50 3.21 -0.89
H 2.37 1.62 -2.12
H 0.78 1.82 -2.94
N 1.35 -0.02 -0.26
N 1.18 -1.24 0.16
H 0.57 -3.61 1.14
H -1.70 -4.13 2.12
H 1.81 3.25 -2.61
C -0.91 0.62 0.35
H -1.69 1.36 0.38
N -2.31 -1.04 1.36